## Conformers (calculated, gas phase, atoms numbered as in the SMILES, hydrogens last, from a machine-learned potential, ±0.4 kJ/mol)

### Cn1nc(CO)cc1C(=O)O[C@@H](O)c1nncs1

| conformer | shape | relative energy (kJ/mol) |
| --- | --- | --- |
| 1 | N3-C4-C5-O6 -25°; C4-C5-O6-H24 29°; C7-C8-C9-O10 -180°; C8-C9-O11-C12 176°; C9-O11-C12-O13 68°; hydrogen bond O6-H···N3 2.19 Å; hydrogen bond O13-H···O10 2.16 Å | 0.00 |
| 2 | N3-C4-C5-O6 14°; C4-C5-O6-H24 -18°; C7-C8-C9-O10 -180°; C8-C9-O11-C12 -175°; C9-O11-C12-O13 155°; hydrogen bond O6-H···N3 2.12 Å; hydrogen bond O13-H···N15 2.10 Å | 1.95 |
| 3 | N3-C4-C5-O6 -176°; C4-C5-O6-H24 -177°; C7-C8-C9-O10 180°; C8-C9-O11-C12 177°; C9-O11-C12-O13 68°; hydrogen bond O13-H···O10 2.15 Å | 3.64 |
| 4 | N3-C4-C5-O6 27°; C4-C5-O6-H24 -30°; C7-C8-C9-O10 -5°; C8-C9-O11-C12 177°; C9-O11-C12-O13 67°; hydrogen bond O6-H···N3 2.21 Å; hydrogen bond O13-H···O10 2.12 Å | 4.25 |
| 5 | N3-C4-C5-O6 -14°; C4-C5-O6-H24 18°; C7-C8-C9-O10 -178°; C8-C9-O11-C12 -174°; C9-O11-C12-O13 84°; hydrogen bond O6-H···N3 2.12 Å; hydrogen bond O13-H···N15 2.15 Å | 5.82 |

### C1C[C@@H]2COC[C@@H]2CN1

| conformer | shape | relative energy (kJ/mol) |
| --- | --- | --- |
| 1 | C4 on C3 equatorial; C6 on C7 axial | 0.00 |
| 2 | differs in other angles | 18.30 |

### C1C[C@@H]2COC[C@H]2CN1

| conformer | shape | relative energy (kJ/mol) |
| --- | --- | --- |
| 1 | C4 on C3 equatorial; C6 on C7 equatorial | 0.00 |
| 2 | differs in other angles | 23.43 |
| 3 | differs in other angles | 24.03 |